**Reaction enthalpies from bond strengths (calculated, gas phase, 298.15 K, bond dissociation enthalpies in kJ/mol, ±2 kJ/mol)**

C=C(C)n1ccnn1 + N (ammonia) -> C=C(C)N + c1c[nH]nn1; broken C-N in C=C(C)n1ccnn1 444.7, N-H in N (ammonia) 448.6; formed C-N in C=C(C)N 422.8, N-H in c1c[nH]nn1 453.7; ΔH 893.3 - 876.5 = 16.8 kJ/mol

C=CCc1cnn[nH]1 + OO (hydrogen peroxide) -> Oc1cnn[nH]1 + C=CCO (allyl alcohol); broken C-C in C=CCc1cnn[nH]1 410.4, O-O in OO (hydrogen peroxide) 209.5; formed C-O in Oc1cnn[nH]1 484.2, C-O in C=CCO (allyl alcohol) 331.2; ΔH 619.9 - 815.4 = -195.5 kJ/mol

CCn1ccnn1 + O (water) -> OCn1ccnn1 + C (methane); broken C-C in CCn1ccnn1 357.7, O-H in O (water) 496.4; formed C-O in OCn1ccnn1 383.8, C-H in C (methane) 438.0; ΔH 854.1 - 821.8 = 32.3 kJ/mol